**Geometry and vibrations (calculated, isolated molecules, Å, at the energy minimum)**

**C#Cc1nnnc(N(C)c2cc(/C=N\c3ncn[nH]3)ccn2)c1N, C14H12N10**

36
C14H12N10
H 1.39 3.01 1.71
C -0.91 -1.70 -0.10
H -2.09 -1.91 -3.21
C -0.46 -3.41 1.36
C -0.08 -0.18 3.23
C 1.11 4.07 -1.69
N -0.80 -3.01 0.13
N 0.71 0.82 3.20
H -0.82 0.31 0.71
C -0.30 -1.18 2.16
N -1.26 -1.34 -1.40
C -1.97 -2.33 -2.22
N -2.90 1.62 -2.52
N 2.89 2.03 0.69
C -1.45 0.01 -1.72
C -0.38 0.93 -1.66
N -1.99 2.56 -2.38
C 1.63 0.95 2.16
H -2.95 -2.56 -1.80
C -0.76 2.24 -1.96
C -0.20 -2.55 2.41
N -2.64 0.37 -2.17
H -0.39 -4.48 1.50
C -0.68 -0.75 0.90
H -0.68 -0.29 4.12
H 1.89 4.79 -1.58
N 1.86 2.13 1.57
N 2.49 0.05 1.71
N 0.89 0.58 -1.37
C 3.24 0.76 0.83
H 1.09 -0.32 -0.99
H -1.37 -3.24 -2.26
H 4.06 0.34 0.28
H 0.09 -2.92 3.38
C 0.21 3.28 -1.84
H 1.55 1.32 -1.17

Frequencies (harmonic, cm-1): 32, 38, 42, 49, 67, 88, 97, 108, 126, 141, 156, 172, 198, 220, 264, 286, 296, 308, 332, 337, 377, 408, 425, 450, 479, 482, 494, 516, 542, 557, 589, 605, 616, 623, 651, 666, 670, 673, 690, 703, 732, 758, 780, 811, 817, 842, 872, 901, 908, 924, 960, 975, 979, 987, 1008, 1045, 1049, 1116, 1122, 1126, 1148, 1157, 1168, 1212, 1220, 1228, 1275, 1286, 1305, 1319, 1326, 1347, 1380, 1386, 1430, 1438, 1450, 1476, 1492, 1505, 1510, 1529, 1560, 1567, 1588, 1604, 1645, 1657, 1703, 2166, 3058, 3130, 3146, 3178, 3183, 3207, 3211, 3265, 3455, 3553, 3664, 3694
Zero-point energy: 166.0 kcal/mol
Entropy at 298.15 K (vibrations below 60 cm^-1 counted as 60): 619.7 J/(mol K)
Rotational constants (GHz): 0.304, 0.268, 0.166

**C#Cc1nnnc(NC(F)F)c1N, C6H5F2N5**

18
C6H5F2N5
C -2.13 -2.08 -0.32
H 1.91 0.73 -0.76
C -0.37 -0.40 -0.33
H -0.62 -1.27 -2.12
C -1.39 -1.06 0.34
N -1.09 0.17 2.26
F 2.82 2.94 -0.09
H 1.50 2.68 1.40
H 0.28 0.15 -2.16
C 2.12 2.12 0.72
H -3.26 -3.68 -1.48
N -0.06 0.82 1.70
C 0.30 0.55 0.46
N -1.72 -0.77 1.62
N 0.01 -0.66 -1.62
F 3.05 1.43 1.44
N 1.36 1.25 -0.10
C -2.72 -2.93 -0.96

Frequencies (harmonic, cm-1): 46, 55, 102, 113, 155, 187, 255, 283, 336, 383, 388, 414, 481, 533, 567, 589, 601, 621, 632, 651, 670, 681, 686, 772, 812, 903, 969, 1073, 1089, 1126, 1163, 1209, 1212, 1308, 1318, 1374, 1403, 1483, 1524, 1587, 1623, 1667, 2171, 3187, 3457, 3540, 3564, 3646
Zero-point energy: 75.2 kcal/mol
Entropy at 298.15 K (vibrations below 60 cm^-1 counted as 60): 446.4 J/(mol K)
Rotational constants (GHz): 1.881, 0.447, 0.380

**C#Cc1nnnc2cc3c(cc12)OCN3C=C, C12H8N4O**

25
C12H8N4O
H -1.00 -2.23 -2.46
C -0.17 4.27 0.37
H 1.04 -3.26 0.59
C 1.05 -0.47 0.93
C -0.71 0.12 -0.64
O -1.56 -0.49 -1.51
N 2.25 2.55 2.41
H -1.37 5.94 -0.57
C 0.11 -0.84 0.01
C 1.16 0.92 1.20
C 0.59 3.19 0.94
N 1.51 3.52 1.84
C 0.25 -3.30 -0.16
C -0.63 1.46 -0.40
N 2.09 1.30 2.12
C -0.15 -4.45 -0.69
H 0.31 -5.37 -0.38
H -2.23 -2.41 -1.17
H -0.93 -4.51 -1.44
H -1.25 2.18 -0.90
H 1.69 -1.16 1.45
N -0.27 -2.06 -0.49
C -1.32 -1.89 -1.47
C -0.82 5.15 -0.14
C 0.34 1.86 0.55

Frequencies (harmonic, cm-1): 30, 65, 99, 105, 120, 151, 168, 186, 253, 297, 303, 321, 405, 408, 428, 488, 528, 577, 587, 614, 641, 646, 664, 666, 680, 725, 730, 756, 810, 825, 841, 860, 877, 915, 950, 981, 993, 1042, 1072, 1086, 1135, 1180, 1189, 1209, 1226, 1262, 1314, 1335, 1356, 1385, 1408, 1440, 1473, 1494, 1532, 1557, 1563, 1643, 1679, 1691, 2172, 3022, 3066, 3173, 3208, 3220, 3221, 3272, 3459
Zero-point energy: 112.6 kcal/mol
Entropy at 298.15 K (vibrations below 60 cm^-1 counted as 60): 488.5 J/(mol K)
Rotational constants (GHz): 1.094, 0.300, 0.236